**Computed conformers (gas phase, atoms numbered as in the SMILES, hydrogens last, ±0.4 kJ/mol)**

CC(=O)[C@@H](c1cn[nH]c1Cl)[C@@](C)(O)Cl

conformer: shape | energy above the lowest (kJ/mol)
1: C1-C2-C4-C5 93°; C2-C4-C5-C6 61°; C2-C4-C11-C12 180°; C4-C11-O13-H24 45°; hydrogen bond O13-H···O3 1.87 Å | 0.00
2: C1-C2-C4-C5 85°; C2-C4-C5-C6 -127°; C2-C4-C11-C12 179°; C4-C11-O13-H24 45°; hydrogen bond O13-H···O3 1.88 Å | 7.03
3: C1-C2-C4-C5 124°; C2-C4-C5-C6 46°; C2-C4-C11-C12 -70°; C4-C11-O13-H24 -177° | 17.01
4: C1-C2-C4-C5 49°; C2-C4-C5-C6 -136°; C2-C4-C11-C12 -72°; C4-C11-O13-H24 -64°; hydrogen bond O13-H···O3 1.97 Å | 23.15

CC(=O)[C@@H](c1cn[nH]c1Cl)[C@](C)(O)Cl

1: C1-C2-C4-C5 2°; C2-C4-C5-C6 71°; C2-C4-C11-C12 -176°; C4-C11-O13-H24 -42°; hydrogen bond O13-H···O3 1.84 Å | 0.00
2: C1-C2-C4-C5 44°; C2-C4-C5-C6 -136°; C2-C4-C11-C12 170°; C4-C11-O13-H24 -54°; hydrogen bond O13-H···O3 1.88 Å | 7.16
3: C1-C2-C4-C5 81°; C2-C4-C5-C6 65°; C2-C4-C11-C12 65°; C4-C11-O13-H24 54°; hydrogen bond O13-H···O3 1.93 Å | 13.44

C[C@@H]1CCNC[C@@H]1/C(=N/O)C(F)F

1: C6-C7-C8-N9 -11°; C8-N9-O10-H26 -178°; C7-C8-C11-F12 91°; C1 on C2 axial; C8 on C7 equatorial | 0.00
2: C6-C7-C8-N9 -133°; C8-N9-O10-H26 180°; C7-C8-C11-F12 32°; C1 on C2 axial; C8 on C7 equatorial | 10.17
3: C6-C7-C8-N9 154°; C8-N9-O10-H26 -180°; C7-C8-C11-F12 72°; C1 on C2 axial; C8 on C7 equatorial | 13.10
4: C6-C7-C8-N9 125°; C8-N9-O10-H26 177°; C7-C8-C11-F12 17°; C1 on C2 axial; C8 on C7 equatorial | 15.56
5: C6-C7-C8-N9 -13°; C8-N9-O10-H26 -180°; C7-C8-C11-F12 -124°; C1 on C2 axial; C8 on C7 equatorial | 15.84

C[C@@H]1CCNC[C@H]1/C(=N\O)C(F)F

1: C6-C7-C8-N9 68°; C8-N9-O10-H26 -180°; C7-C8-C11-F12 57°; C1 on C2 equatorial; C8 on C7 equatorial | 0.00
2: C6-C7-C8-N9 -138°; C8-N9-O10-H26 179°; C7-C8-C11-F12 49°; C1 on C2 equatorial; C8 on C7 equatorial | 1.22
3: C6-C7-C8-N9 -94°; C8-N9-O10-H26 -179°; C7-C8-C11-F12 -48°; C1 on C2 equatorial; C8 on C7 equatorial | 3.43
4: C6-C7-C8-N9 -129°; C8-N9-O10-H26 179°; C7-C8-C11-F12 158°; C1 on C2 equatorial; C8 on C7 equatorial | 18.18
5: C6-C7-C8-N9 64°; C8-N9-O10-H26 -180°; C7-C8-C11-F12 57° | 28.13

CP(C)CSCC(C)(C)C

1: C1-P2-C4-S5 -176°; P2-C4-S5-C6 -74°; C4-S5-C6-C7 171°; S5-C6-C7-C8 -64° | 0.00
2: C1-P2-C4-S5 46°; P2-C4-S5-C6 165°; C4-S5-C6-C7 -97°; S5-C6-C7-C8 -62° | 1.62
3: C1-P2-C4-S5 -54°; P2-C4-S5-C6 177°; C4-S5-C6-C7 -98°; S5-C6-C7-C8 60° | 1.65
4: C1-P2-C4-S5 -46°; P2-C4-S5-C6 98°; C4-S5-C6-C7 -171°; S5-C6-C7-C8 -57° | 2.30
5: C1-P2-C4-S5 -51°; P2-C4-S5-C6 -180°; C4-S5-C6-C7 180°; S5-C6-C7-C8 61° | 2.80

C=CCC(=O)C(=O)Cc1ccncc1

1: C1-C2-C3-C4 105°; C2-C3-C4-O5 -116°; C3-C4-C6-O7 25°; C4-C6-C8-C9 75°; C6-C8-C9-C10 84° | 0.00
2: C1-C2-C3-C4 125°; C2-C3-C4-O5 5°; C3-C4-C6-O7 -12°; C4-C6-C8-C9 -78°; C6-C8-C9-C10 -81° | 0.90
3: C1-C2-C3-C4 126°; C2-C3-C4-O5 3°; C3-C4-C6-O7 12°; C4-C6-C8-C9 77°; C6-C8-C9-C10 -99° | 0.91
4: C1-C2-C3-C4 106°; C2-C3-C4-O5 88°; C3-C4-C6-O7 -2°; C4-C6-C8-C9 83°; C6-C8-C9-C10 -99° | 2.23